Acidities of CC(CC[N+](=O)[O-])C(F)(F)F, computed (gas phase, 298.15 K, ±0.5 kcal/mol)

ion formed: atom; deprotonation enthalpy (kcal/mol)
- CC(C[CH-][N+](=O)[O-])C(F)(F)F: C; 346.9